Conformers (calculated, gas phase, atoms numbered as in the SMILES, hydrogens last, ±0.4 kJ/mol)

**C[C@@]1([C@](C)(Cc2nn[nH]n2)[C@@H](NO)C(=O)F)C[C@H](CCO)CS1**

conformer  shape                                                                                                                           ΔE (kJ/mol)
1          C1-C2-C3-C4 72°; C2-C3-C5-C6 -67°; C3-C5-C6-N7 -77°; C2-C3-C11-N12 173°; C3-C11-N12-O13 -152°; hydrogen bond O13-H···N7 2.28 Å  0.00
2          C1-C2-C3-C4 71°; C2-C3-C5-C6 -63°; C3-C5-C6-N7 105°; C2-C3-C11-N12 170°; C3-C11-N12-O13 175°; hydrogen bond N12-H···N10 2.29 Å  16.17
3          C1-C2-C3-C4 71°; C2-C3-C5-C6 73°; C3-C5-C6-N7 62°; C2-C3-C11-N12 94°; C3-C11-N12-O13 -176°                                      16.50
4          C1-C2-C3-C4 -71°; C2-C3-C5-C6 57°; C3-C5-C6-N7 -104°; C2-C3-C11-N12 -78°; C3-C11-N12-O13 -164°                                  16.63
5          C1-C2-C3-C4 -72°; C2-C3-C5-C6 58°; C3-C5-C6-N7 77°; C2-C3-C11-N12 61°; C3-C11-N12-O13 -177°                                     21.53

**C[C@@]1([C@](C)(Cc2nn[nH]n2)[C@H](NO)C(=O)F)C[C@@H](CCO)CS1**

conformer  shape                                                                                                                           ΔE (kJ/mol)
1          C1-C2-C3-C4 168°; C2-C3-C5-C6 178°; C3-C5-C6-N7 84°; C2-C3-C11-N12 67°; C3-C11-N12-O13 149°                                     0.00
2          C1-C2-C3-C4 -68°; C2-C3-C5-C6 55°; C3-C5-C6-N7 -106°; C2-C3-C11-N12 -180°; C3-C11-N12-O13 173°                                  2.10
3          C1-C2-C3-C4 73°; C2-C3-C5-C6 -55°; C3-C5-C6-N7 116°; C2-C3-C11-N12 -52°; C3-C11-N12-O13 177°                                    4.14
4          C1-C2-C3-C4 62°; C2-C3-C5-C6 -66°; C3-C5-C6-N7 114°; C2-C3-C11-N12 -81°; C3-C11-N12-O13 162°; hydrogen bond O13-H···O15 2.03 Å  5.82
5          C1-C2-C3-C4 -68°; C2-C3-C5-C6 73°; C3-C5-C6-N7 67°; C2-C3-C11-N12 58°; C3-C11-N12-O13 164°                                      11.20

**C[C@@]1(C(N)=O)CC[C@@H](S(C)(=O)=O)CS1**

conformer  shape                                                                                                              ΔE (kJ/mol)
1          C1-C2-C3-N4 -73°; C2-C3-N4-H18 -178°; C7-C8-S9-C10 -64°; C1 on C2 axial; C3 on C2 equatorial; S9 on C8 equatorial  0.00
2          C1-C2-C3-N4 -158°; C2-C3-N4-H18 180°; C7-C8-S9-C10 -65°; C1 on C2 axial; C3 on C2 equatorial; S9 on C8 equatorial  0.41
3          C1-C2-C3-N4 -159°; C2-C3-N4-H18 10°; C7-C8-S9-C10 60°; C1 on C2 axial; C3 on C2 equatorial; S9 on C8 equatorial    1.44
4          C1-C2-C3-N4 -94°; C2-C3-N4-H18 177°; C7-C8-S9-C10 -58°                                                             1.47
5          C1-C2-C3-N4 64°; C2-C3-N4-H18 -12°; C7-C8-S9-C10 -173°; C1 on C2 axial; C3 on C2 equatorial; S9 on C8 equatorial   12.66

**CC(C)(C)[C@@H]1CCC[C@@H](Cc2ccccc2)O1**

conformer  shape                                                                                             ΔE (kJ/mol)
1          C1-C2-C5-C6 -177°; C8-C9-C10-C11 -68°; C9-C10-C11-C12 103°; C2 on C5 equatorial; C10 on C9 axial  0.00
2          C1-C2-C5-C6 64°; C8-C9-C10-C11 169°; C9-C10-C11-C12 52°; C2 on C5 equatorial; C10 on C9 axial     0.14
3          C1-C2-C5-C6 -57°; C8-C9-C10-C11 -176°; C9-C10-C11-C12 74°; C2 on C5 equatorial; C10 on C9 axial   0.97
4          C1-C2-C5-C6 69°; C8-C9-C10-C11 -171°; C9-C10-C11-C12 89°                                          7.83

**CC(=O)Nc1nnsn1**

conformer  shape                                 ΔE (kJ/mol)
1          C1-C2-N4-C5 -1°; C2-N4-C5-N6 -179°    0.00
2          C1-C2-N4-C5 -2°; C2-N4-C5-N6 1°       4.07
3          C1-C2-N4-C5 -179°; C2-N4-C5-N6 -180°  9.56
4          C1-C2-N4-C5 178°; C2-N4-C5-N6 31°     17.31

**CC(C)(C)c1nc(/N=C/[C@@H]2CCCO2)c[nH]1**

conformer  shape                                                    ΔE (kJ/mol)
1          C1-C2-C5-N6 -145°; N6-C7-N8-C9 -1°; N8-C9-C10-C11 -107°  0.00
2          C1-C2-C5-N6 21°; N6-C7-N8-C9 -1°; N8-C9-C10-C11 -26°     0.60
3          C1-C2-C5-N6 108°; N6-C7-N8-C9 1°; N8-C9-C10-C11 -27°     0.90
4          C1-C2-C5-N6 -125°; N6-C7-N8-C9 1°; N8-C9-C10-C11 -21°    0.93
5          C1-C2-C5-N6 -12°; N6-C7-N8-C9 -2°; N8-C9-C10-C11 -16°    1.18